Acidities (calculated, isolated molecules, 298.15 K, machine-learned potential, ±2 kJ/mol)

NCC(O)C(=O)OCC1CC1:

ion formed	atom	deprotonation enthalpy (kJ/mol)
NCC([O-])C(=O)OCC1CC1	O	1531.0
NC[C-](O)C(=O)OCC1CC1	C	1531.2

NCC(O)C(=O)OCC=O:

ion formed	atom	deprotonation enthalpy (kJ/mol)
NCC(O)C(=O)O[CH-]C=O	C	1476.8
NCC([O-])C(=O)OCC=O	O	1501.7
NC[C-](O)C(=O)OCC=O	C	1507.2

NCC(O)C(=O)OCCO:

ion formed	atom	deprotonation enthalpy (kJ/mol)
NC[C-](O)C(=O)OCCO	C	1505.1
NCC(O)C(=O)OCC[O-]	O	1508.8
NCC([O-])C(=O)OCCO	O	1523.2

NCC(O)C(=O)OCCl:

ion formed	atom	deprotonation enthalpy (kJ/mol)
NC[C-](O)C(=O)OCCl	C	1502.0
NCC([O-])C(=O)OCCl	O	1508.7

NCC(O)C(=O)OCF:

ion formed	atom	deprotonation enthalpy (kJ/mol)
NC[C-](O)C(=O)OCF	C	1496.5
NCC([O-])C(=O)OCF	O	1508.9

NCC(O)C(=O)OCO:

ion formed	atom	deprotonation enthalpy (kJ/mol)
NC[C-](O)C(=O)OCO	C	1500.3
NCC([O-])C(=O)OCO	O	1512.7

NCCOC(=O)C(O)Br:

ion formed	atom	deprotonation enthalpy (kJ/mol)
NCCOC(=O)[C-](O)Br	C	1522.1
[NH-]CCOC(=O)C(O)Br	N	1607.2

NCCOC(=O)C(O)Cl:

ion formed	atom	deprotonation enthalpy (kJ/mol)
NCCOC(=O)[C-](O)Cl	C	1521.5
[NH-]CCOC(=O)C(O)Cl	N	1608.0

NCCOC(=O)C(O)S:

ion formed	atom	deprotonation enthalpy (kJ/mol)
NCCOC(=O)C(O)[S-]	S	1394.1
NCCOC(=O)[C-](O)S	C	1502.5
[NH-]CCOC(=O)C(O)S	N	1609.5

NCCOC(=O)C(O)c1ccccc1:

ion formed	atom	deprotonation enthalpy (kJ/mol)
NCCOC(=O)[C-](O)c1ccccc1	C	1468.4
NCCOC(=O)C([O-])c1ccccc1	O	1514.3
[NH-]CCOC(=O)C(O)c1ccccc1	N	1602.8

NCOC(=O)C(O)C(=O)O:

ion formed	atom	deprotonation enthalpy (kJ/mol)
NCOC(=O)C(O)C(=O)[O-]	O	1371.1
NCOC(=O)[C-](O)C(=O)O	C	1402.8